# Conformers (calculated, isolated molecules, atoms numbered as in the SMILES, hydrogens last, from a machine-learned potential, ±0.1 kcal/mol)

## O=C(/C=C/[C@H](O)CO)c1ccccc1

conformer	shape	ΔE (kcal/mol)
1	O1-C2-C3-C4 -12°; C3-C4-C5-O6 2°; C4-C5-O6-H18 -170°; C4-C5-C7-O8 -179°; C5-C7-O8-H21 -166°; hydrogen bond O6-H···O8 2.24 Å	0.00
2	O1-C2-C3-C4 3°; C3-C4-C5-O6 5°; C4-C5-O6-H18 -88°; C4-C5-C7-O8 70°; C5-C7-O8-H21 -67°; hydrogen bond O6-H···O8 2.22 Å	0.11
3	O1-C2-C3-C4 12°; C3-C4-C5-O6 10°; C4-C5-O6-H18 72°; C4-C5-C7-O8 -176°; C5-C7-O8-H21 -53°	0.26
4	O1-C2-C3-C4 12°; C3-C4-C5-O6 -126°; C4-C5-O6-H18 63°; C4-C5-C7-O8 179°; C5-C7-O8-H21 -52°	1.05
5	O1-C2-C3-C4 9°; C3-C4-C5-O6 -3°; C4-C5-O6-H18 -80°; C4-C5-C7-O8 68°; C5-C7-O8-H21 168°; hydrogen bond O6-H···O8 2.22 Å	1.32

## O=C(/C=C\[C@H](O)CO)c1ccccc1

conformer	shape	ΔE (kcal/mol)
1	O1-C2-C3-C4 27°; C3-C4-C5-O6 -77°; C4-C5-O6-H18 66°; C4-C5-C7-O8 62°; C5-C7-O8-H21 51°; hydrogen bond O6-H···O1 1.97 Å	0.00
2	O1-C2-C3-C4 -24°; C3-C4-C5-O6 -152°; C4-C5-O6-H18 -161°; C4-C5-C7-O8 172°; C5-C7-O8-H21 78°; hydrogen bond O6-H···O8 2.23 Å	1.65
3	O1-C2-C3-C4 -17°; C3-C4-C5-O6 53°; C4-C5-O6-H18 -53°; C4-C5-C7-O8 -179°; C5-C7-O8-H21 -43°; hydrogen bond O6-H···O1 1.77 Å; hydrogen bond O8-H···O6 2.23 Å	1.71
4	O1-C2-C3-C4 11°; C3-C4-C5-O6 35°; C4-C5-O6-H18 -53°; C4-C5-C7-O8 -175°; C5-C7-O8-H21 -44°; hydrogen bond O6-H···O1 1.76 Å; hydrogen bond O8-H···O6 2.27 Å	1.73

## C[Si](C)(COC(F)(F)F)c1nc2ccc(C(F)(F)F)nc2o1

conformer	shape	ΔE (kcal/mol)
1	C1-Si2-C4-O5 62°; Si2-C4-O5-C6 -180°; C4-O5-C6-F7 180°; C1-Si2-C10-N11 114°; C14-C15-C16-F17 -120°	0.00
2	C1-Si2-C4-O5 62°; Si2-C4-O5-C6 -176°; C4-O5-C6-F7 61°; C1-Si2-C10-N11 -121°; C14-C15-C16-F17 -116°	0.32
3	C1-Si2-C4-O5 -52°; Si2-C4-O5-C6 -179°; C4-O5-C6-F7 60°; C1-Si2-C10-N11 -12°; C14-C15-C16-F17 -120°	0.39
4	C1-Si2-C4-O5 179°; Si2-C4-O5-C6 180°; C4-O5-C6-F7 60°; C1-Si2-C10-N11 -121°; C14-C15-C16-F17 -122°	0.41
5	C1-Si2-C4-O5 -48°; Si2-C4-O5-C6 -177°; C4-O5-C6-F7 180°; C1-Si2-C10-N11 153°; C14-C15-C16-F17 -122°	0.47

## Cc1ccc([C@H](Cl)CCP(C)C)cc1

conformer	shape	ΔE (kcal/mol)
1	C4-C5-C6-Cl7 -127°; C5-C6-C8-C9 -59°; C6-C8-C9-P10 -62°; C8-C9-P10-C11 -75°	0.00
2	C4-C5-C6-Cl7 61°; C5-C6-C8-C9 -63°; C6-C8-C9-P10 177°; C8-C9-P10-C11 -75°	0.32
3	C4-C5-C6-Cl7 -121°; C5-C6-C8-C9 -61°; C6-C8-C9-P10 179°; C8-C9-P10-C11 77°	0.37
4	C4-C5-C6-Cl7 -118°; C5-C6-C8-C9 -171°; C6-C8-C9-P10 69°; C8-C9-P10-C11 178°	0.68
5	C4-C5-C6-Cl7 -119°; C5-C6-C8-C9 -175°; C6-C8-C9-P10 -179°; C8-C9-P10-C11 -75°	0.75